# Reaction energies (computed, gas phase, 298.15 K, ±2 kJ/mol)

| reaction | reaction enthalpy (kJ/mol) |
| --- | --- |
| COCC(O)O + ClCl → OC(O)COCCl + Cl | -135.0 |
| COCC(O)O + C → CC(O)O + COC | 18.7 |
| COCC(O)O → COC=CO + O | 58.4 |
| COCC(O)O + ClCl → COC(Cl)C(O)O + Cl | -137.0 |
| COCC(O)O → COCC(=O)O + [H][H] | 18.3 |
| COCC(O)O + C → CCOC + OCO | 29.5 |